## Computed electron affinities of radicals (gas phase, 298.15 K, machine-learned potential, ±2 kJ/mol)

{"radical": "[CH2]C(=O)c1nc(S(C)(=O)=O)c[nH]1", "anion": "[CH2-]C(=O)c1nc(S(C)(=O)=O)c[nH]1", "electron_affinity_kj_per_mol": 263.7}
{"radical": "[CH2]S(=O)(=O)c1c[nH]c(C(C)=O)n1", "anion": "[CH2-]S(=O)(=O)c1c[nH]c(C(C)=O)n1", "electron_affinity_kj_per_mol": 235.1}
{"radical": "CC(=O)C1=NC(S(C)(=O)=O)=C[N]1", "anion": "CC(=O)c1nc(S(C)(=O)=O)c[n-]1", "electron_affinity_kj_per_mol": 389.0}